## Calculated conformers of CC(C)C(=O)C(=O)CC(=O)O (isolated molecules, atoms numbered as in the SMILES, hydrogens last, ±0.004 eV)

conformer: shape, relative energy (eV)
- 1: C1-C2-C4-O5 113°; C2-C4-C6-O7 -23°; C4-C6-C8-C9 -62°; C6-C8-C9-O10 -12°; C8-C9-O11-H21 179°, 0.000
- 2: C1-C2-C4-O5 30°; C2-C4-C6-O7 -19°; C4-C6-C8-C9 -65°; C6-C8-C9-O10 -6°; C8-C9-O11-H21 179°, 0.029
- 3: C1-C2-C4-O5 112°; C2-C4-C6-O7 -21°; C4-C6-C8-C9 -84°; C6-C8-C9-O10 -155°; C8-C9-O11-H21 179°, 0.067
- 4: C1-C2-C4-O5 -17°; C2-C4-C6-O7 -10°; C4-C6-C8-C9 -177°; C6-C8-C9-O10 93°; C8-C9-O11-H21 177°, 0.068
- 5: C1-C2-C4-O5 -98°; C2-C4-C6-O7 -29°; C4-C6-C8-C9 -60°; C6-C8-C9-O10 -9°; C8-C9-O11-H21 179°, 0.071